Deprotonation enthalpies of CC1(c2ccc(N)cc2)OCCO1, calculated (isolated molecules, 298.15 K, machine-learned potential, ±2 kJ/mol):

ion formed	atom	deprotonation enthalpy (kJ/mol)
CC1(c2ccc([NH-])cc2)OCCO1	N	1520.6